Enthalpies of homolysis of CS(=O)(=O)c1ccc(S)o1 (computed, isolated molecules, 298.15 K, ±2 kJ/mol)

bond	radicals formed	enthalpy of homolysis (kJ/mol)
C-S	[CH3] + O=[S](=O)c1ccc(S)o1	308.1
C-S	C[S](=O)=O + Sc1cc[c]o1	358.8
C-S	CS(=O)(=O)c1cc[c]o1 + [SH]	397.2
C-H	[CH2]S(=O)(=O)c1ccc(S)o1 + [H]	435.9
C-H	CS(=O)(=O)c1[c]cc(S)o1 + [H]	508.8
C-H	CS(=O)(=O)c1c[c]c(S)o1 + [H]	505.3
S-H	CS(=O)(=O)c1ccc([S])o1 + [H]	313.2